## Calculated bond strengths of CC(=O)OCCCCS (isolated molecules, 298.15 K, machine-learned potential, ±2 kJ/mol)

bond	radicals formed	bond dissociation enthalpy (kJ/mol)
C-S	[CH2]CCCOC(C)=O + [SH] (sulfanyl radical)	314.3
C-C	[CH2]CCOC(C)=O + [CH2]S	350.9
S-H	CC(=O)OCCCC[S] + [H] (hydrogen atom)	363.6
C-O	CC([O])=O + [CH2]CCCS	374.9
C-C	[CH2]OC(C)=O + [CH2]CCS	375.5
C-C	[CH2]COC(C)=O + [CH2]CS	375.8
C-H	CC(=O)OCCC[CH]S + [H] (hydrogen atom)	394.0
C-C	[CH3] (methyl radical) + O=[C]OCCCCS	395.6
C-H	CC(=O)O[CH]CCCS + [H] (hydrogen atom)	410.6
C-H	CC(=O)OCC[CH]CS + [H] (hydrogen atom)	411.6
C-H	[CH2]C(=O)OCCCCS + [H] (hydrogen atom)	412.1
C-H	CC(=O)OC[CH]CCS + [H] (hydrogen atom)	414.5
C-O	C[C]=O (acetyl radical) + [O]CCCCS	418.9